**Dissociation curves, calculated (gas phase, molecules kept rigid in the shapes that they have in contact, zero with the same shapes far apart, ±0.1 kcal/mol)**

NCCF and C=O, N···C:

distance (Å): interaction energy (kcal/mol)
2.81: -1.3
3.01: -3.6
3.21: -4.1
3.41: -3.9
3.61: -3.4
3.91: -2.5
4.21: -1.9
4.71: -1.1
5.21: -0.7
6.21: -0.3
7.21: -0.2
9.21: -0.1

C#CCC=C=O and S, C···S:

3.26: -2.4
3.46: -3.5
3.66: -3.7
3.86: -3.5
4.06: -3.2
4.36: -2.6
4.66: -2.0
5.16: -1.3
5.66: -0.8
6.66: -0.3
7.66: -0.1
9.66: 0.0